Electron affinities of radicals (computed, isolated molecules, 298.15 K, from a machine-learned potential, ±0.03 eV):

| radical | anion | electron affinity (eV) |
| --- | --- | --- |
| [NH]C(=O)CCc1cccc(Cc2ccccc2)c1 | [NH-]C(=O)CCc1cccc(Cc2ccccc2)c1 | 3.090 |
| NC(=O)[CH]Cc1cccc(Cc2ccccc2)c1 | NC(=O)[CH-]Cc1cccc(Cc2ccccc2)c1 | 1.831 |
| [NH]C(=O)CCc1cccc(Cl)c1 | [NH-]C(=O)CCc1cccc(Cl)c1 | 3.120 |
| NC(=O)[CH]Cc1cccc(Cl)c1 | NC(=O)[CH-]Cc1cccc(Cl)c1 | 1.818 |